Calculated forces (±0.009 eV/Å), one bond to hydrogen stretched or pressed. Atoms in the order of the SMILES, hydrogens last

molecule,bond,relaxed length (Å),length (Å),"force on H, away from its neighbour (eV/Å)",energy above the relaxed shape (eV)
CC[C@H]1COC(=O)C1,C8–H18,1.085,0.955,6.499,0.371